**Electron affinities of radicals, computed (gas phase, 298.15 K, ±2 kJ/mol)**

radical: anion; electron affinity (kJ/mol)
- NS(=O)(=O)C1C[N]NC1: NS(=O)(=O)C1C[N-]NC1; 68
- CC(C)(F)[CH]C#N: CC(C)(F)[CH-]C#N; 195
- NS(=O)(=O)[C]1CNNC1: NS(=O)(=O)[C-]1CNNC1; 205
- CS(=O)(=O)[CH]C(O)CN: CS(=O)(=O)[CH-]C(O)CN; 215
- CC(=O)COC(=O)[C](O)C(F)(F)F: CC(=O)COC(=O)[C-](O)C(F)(F)F; 234
- [CH2]S(=O)(=O)CC(O)CN: [CH2-]S(=O)(=O)CC(O)CN; 247
- [CH2]C(=O)COC(=O)C(O)C(F)(F)F: [CH2-]C(=O)COC(=O)C(O)C(F)(F)F; 250
- CS(=O)(=O)CC([O])CN: CS(=O)(=O)CC([O-])CN; 253
- CC(=O)[CH]OC(=O)C(O)C(F)(F)F: CC(=O)[CH-]OC(=O)C(O)C(F)(F)F; 257
- CC(=O)COC(=O)C([O])C(F)(F)F: CC(=O)COC(=O)C([O-])C(F)(F)F; 335
- [NH]S(=O)(=O)C1CNNC1: [NH-]S(=O)(=O)C1CNNC1; 335